A relaxed molecule, calculated positions (Å). Atoms in no particular order

12
CH4BFN2O3
O 0.821 -2.404 0.309
C -0.298 1.046 -0.046
N -0.899 1.958 0.846
B 0.663 -1.212 -0.324
O 0.017 1.466 -1.145
H 0.915 -0.076 -1.843
H -0.388 -0.390 1.360
O 1.127 -0.981 -1.569
H -1.582 2.524 0.358
H 1.298 -3.034 -0.233
N -0.049 -0.192 0.433
F -1.623 1.295 1.856

Bonds of each atom but hydrogen, with their lengths:
O1: B4 1.359, H10 0.958
C2: N3 1.410, O5 1.218, N11 1.351
N3: C2 1.410, H9 1.012, F12 1.408
B4: O1 1.359, O8 1.349, N11 1.456
O5: C2 1.218
O8: B4 1.349, H6 0.969
N11: C2 1.351, B4 1.456, H7 1.007
F12: N3 1.408

Double bond: C2=O5

SMILES: O=C(NF)NB(O)O

Atoms in the order of the SMILES: O5, C2, N3, F12, N11, B4, O1, O8